# Bond dissociation enthalpy by substituent, calculated (gas phase, 298.15 K, ±0.02 eV)

substituent: molecule, product, bond dissociation enthalpy (eV)
mercapto: Sc1ccnc(Cl)n1, Sc1[c]cnc(Cl)n1 + [H], 5.023
acetamido: CC(=O)Nc1ccnc(Cl)n1, CC(=O)Nc1[c]cnc(Cl)n1 + [H], 5.032
acetyl: CC(=O)c1ccnc(Cl)n1, CC(=O)c1[c]cnc(Cl)n1 + [H], 5.087
methoxy: COc1ccnc(Cl)n1, COc1[c]cnc(Cl)n1 + [H], 5.068
dimethylamino: CN(C)c1ccnc(Cl)n1, CN(C)c1[c]cnc(Cl)n1 + [H], 4.922